**Conformers, calculated (gas phase, atoms numbered as in the SMILES, hydrogens last, from a machine-learned potential, ±0.004 eV)**

**CS[C@H]1[C@H](C)CC[C@@]2(B(O)O)CCC[C@H]12**

conformer: shape, energy above the lowest (eV)
1: C1-S2-C3-C4 -69°; C7-C8-B9-O10 -130°; C8-B9-O10-H28 -178°; C8-B9-O11-H29 -2°; S2 on C3 equatorial; C5 on C4 equatorial; B9 on C8 axial; C12 on C8 equatorial; C14 on C15 equatorial, 0.000
2: C1-S2-C3-C4 -69°; C7-C8-B9-O10 49°; C8-B9-O10-H28 178°; C8-B9-O11-H29 -177°; S2 on C3 equatorial; C5 on C4 equatorial; B9 on C8 axial; C12 on C8 equatorial; C14 on C15 equatorial, 0.120
3: C1-S2-C3-C4 101°; C7-C8-B9-O10 49°; C8-B9-O10-H28 177°; C8-B9-O11-H29 -177°; S2 on C3 equatorial; C5 on C4 equatorial; B9 on C8 axial; C12 on C8 equatorial; C14 on C15 equatorial, 0.153

**CS[C@H]1[C@@H](C)CC[C@]2(B(O)O)CCC[C@H]12**

1: C1-S2-C3-C4 160°; C7-C8-B9-O10 -74°; C8-B9-O10-H28 178°; C8-B9-O11-H29 -8°; S2 on C3 axial; C5 on C4 equatorial; B9 on C8 axial; C12 on C8 equatorial; C14 on C15 axial, 0.000
2: C1-S2-C3-C4 171°; C7-C8-B9-O10 177°; C8-B9-O10-H28 178°; C8-B9-O11-H29 -179°; S2 on C3 axial; C5 on C4 equatorial; B9 on C8 axial; C12 on C8 equatorial; C14 on C15 axial, 0.100
3: C1-S2-C3-C4 128°; C7-C8-B9-O10 64°; C8-B9-O10-H28 -180°; C8-B9-O11-H29 179°; S2 on C3 equatorial; C5 on C4 axial; B9 on C8 equatorial; C12 on C8 axial; C14 on C15 equatorial, 0.268
4: C1-S2-C3-C4 69°; C7-C8-B9-O10 -23°; C8-B9-O10-H28 -175°; C8-B9-O11-H29 175°, 0.314

**CC(=O)NCC=C=CC(F)(F)F**

1: C1-C2-N4-C5 174°; C2-N4-C5-C6 -75°; N4-C5-C6-C7 -118°; C7-C8-C9-F10 -121°, 0.000
2: C1-C2-N4-C5 173°; C2-N4-C5-C6 -74°; N4-C5-C6-C7 -118°; C7-C8-C9-F10 -124°, 0.001
3: C1-C2-N4-C5 176°; C2-N4-C5-C6 -74°; N4-C5-C6-C7 -118°; C7-C8-C9-F10 -119°, 0.018
4: C1-C2-N4-C5 -178°; C2-N4-C5-C6 79°; N4-C5-C6-C7 -114°; C7-C8-C9-F10 2°, 0.062

**C=NOC(=O)C[SiH3]**

1: C1-N2-O3-C4 180°; N2-O3-C4-O5 -179°; O3-C4-C6-Si7 -85°, 0.000
2: C1-N2-O3-C4 -177°; N2-O3-C4-O5 3°; O3-C4-C6-Si7 95°, 0.007
3: C1-N2-O3-C4 -179°; N2-O3-C4-O5 -180°; O3-C4-C6-Si7 -180°, 0.041
4: C1-N2-O3-C4 180°; N2-O3-C4-O5 0°; O3-C4-C6-Si7 179°, 0.044

**C#CCCCc1ccc(N)cc1**

1: C2-C3-C4-C5 -61°; C3-C4-C5-C6 -60°; C4-C5-C6-C7 -79°; C8-C9-N10-H22 -28°, 0.000
2: C2-C3-C4-C5 179°; C3-C4-C5-C6 61°; C4-C5-C6-C7 -106°; C8-C9-N10-H22 -27°, 0.036
3: C2-C3-C4-C5 63°; C3-C4-C5-C6 179°; C4-C5-C6-C7 88°; C8-C9-N10-H22 156°, 0.037
4: C2-C3-C4-C5 180°; C3-C4-C5-C6 180°; C4-C5-C6-C7 -89°; C8-C9-N10-H22 156°, 0.048

**C[C@]12C[C@H](/N=C/[C@H]3CO[C@@H](OCF)C3)CC[C@@H]1CCC[C@H]2C=O**

1: C3-C4-N5-C6 114°; N5-C6-C7-C8 119°; O9-C10-O11-C12 -67°; C10-O11-C12-F13 -75°; C20-C21-C22-O23 17°; C1 on C2 axial; C21 on C2 equatorial; N5 on C4 axial; C18 on C17 equatorial; C1 on C2 axial; C3 on C2 equatorial; C16 on C17 equatorial; C22 on C21 axial, 0.000
2: C3-C4-N5-C6 119°; N5-C6-C7-C8 123°; O9-C10-O11-C12 -67°; C10-O11-C12-F13 -74°; C20-C21-C22-O23 17°; C1 on C2 axial; C21 on C2 equatorial; N5 on C4 axial; C18 on C17 equatorial; C1 on C2 axial; C3 on C2 equatorial; C16 on C17 equatorial; C22 on C21 axial, 0.002
3: C3-C4-N5-C6 113°; N5-C6-C7-C8 33°; O9-C10-O11-C12 -51°; C10-O11-C12-F13 92°; C20-C21-C22-O23 -110°; C1 on C2 axial; C21 on C2 equatorial; N5 on C4 axial; C18 on C17 equatorial; C1 on C2 axial; C3 on C2 equatorial; C16 on C17 equatorial; C22 on C21 axial, 0.037
4: C3-C4-N5-C6 135°; N5-C6-C7-C8 -122°; O9-C10-O11-C12 -49°; C10-O11-C12-F13 92°; C20-C21-C22-O23 -108°; C1 on C2 axial; C21 on C2 equatorial; N5 on C4 axial; C18 on C17 equatorial; C1 on C2 axial; C3 on C2 equatorial; C16 on C17 equatorial; C22 on C21 axial, 0.077
5: C3-C4-N5-C6 123°; N5-C6-C7-C8 9°; O9-C10-O11-C12 -66°; C10-O11-C12-F13 -75°; C20-C21-C22-O23 -17°, 0.194